## Proton affinities, computed (gas phase, 298.15 K, ±0.5 kcal/mol)

### C=CCC(=O)Nc1cccc(C(=O)OC)c1

| ion formed | atom | proton affinity (kcal/mol) |
| --- | --- | --- |
| C=CCC(=[OH+])Nc1cccc(C(=O)OC)c1 | O | 213.7 |
| C=CCC(=O)Nc1cccc(C(=[OH+])OC)c1 | O | 205.6 |
| C=CCC(=O)Nc1cccc(C(=O)[OH+]C)c1 | O | 186.5 |

### COC(CC(F)F)=NCCC#N

| ion formed | atom | proton affinity (kcal/mol) |
| --- | --- | --- |
| COC(CC(F)F)=[NH+]CCC#N | N | 221.8 |
| COC(CC(F)F)=NCCC#[NH+] | N | 196.5 |
| C[OH+]C(CC(F)F)=NCCC#N | O | 186.4 |

### O=C(OCBr)OCC(F)(F)F

| ion formed | atom | proton affinity (kcal/mol) |
| --- | --- | --- |
| [OH+]=C(OCBr)OCC(F)(F)F | O | 185.4 |
| O=C(OCC(F)(F)F)[OH+]CBr | O | 163.9 |
| O=C(OCBr)[OH+]CC(F)(F)F | O | 163.0 |

### CCCC(C)CC#N

| ion formed | atom | proton affinity (kcal/mol) |
| --- | --- | --- |
| CCCC(C)CC#[NH+] | N | 193.0 |

### CC=[O+][O-]

| ion formed | atom | proton affinity (kcal/mol) |
| --- | --- | --- |
| CC=[OH+2][O-] | O | 141.3 |